Heats of reaction (computed, gas phase, 298.15 K, ±3 kJ/mol)

| reaction | type | reaction enthalpy (kJ/mol) |
| --- | --- | --- |
| CN(CS(C)=O)C(=O)CS + O → CSCN(C)C(=O)CS + OO | reverse of the oxidation of the sulfur atom with hydrogen peroxide | 219.6 |
| CCS + CSCN(C)C=O → CSCN(C)C(=O)CS + C | reverse of the exchange of groups with methane | -20.5 |
| CSCN(CCl)C(=O)CS + Cl → CSCN(C)C(=O)CS + ClCl | reverse of the chlorination of a saturated carbon | 130.9 |
| CNCSC + O=C(O)CS → CSCN(C)C(=O)CS + O | reverse of the hydrolysis of the C(=O)-N bond | -29.3 |